Enthalpies of isomers (calculated, isolated molecules, 298.15 K)

C9H13FO (±2 kJ/mol)

isomer: enthalpy above the lowest of these (kJ/mol)
CC(=O)[C@H]1C[C@H]2CC[C@@H](F)[C@H]21: 0
O=C1CC[C@H](F)C[C@H]1C1CC1: 2
C=CC/C=C/[C@H](CF)OC=C: 163
C=CO[C@H](/C=C\C1CC1)CF: 186
C=C[C@H](OC/C=C\F)C1CC1: 203

C5H11F2NO2 (±1.9 kJ/mol)

NC[C@H](O)[C@@H](O)CC(F)F: 0
CN(C)C(O)(O)CC(F)F: 9
CO[C@](O)(CN)CC(F)F: 24
CO[C@](O)(CCN)C(F)F: 29
COC(N)(CC(F)F)OC: 53
COC(CN)(OC)C(F)F: 102

C5H5ClN2O (±0.8 kJ/mol)

O/N=C\c1cc(Cl)c[nH]1: 0
O/N=C/c1cc(Cl)c[nH]1: 5